Geometry and vibrations of CC(=O)NC[C@H](F)CO, C5H10FNO2 (calculated, isolated molecules, Å, at the energy minimum):

Frequencies (harmonic, cm-1): 56, 80, 91, 156, 184, 222, 261, 313, 388, 433, 471, 483, 598, 625, 665, 704, 842, 846, 981, 1005, 1036, 1063, 1102, 1109, 1119, 1175, 1226, 1283, 1313, 1338, 1395, 1397, 1411, 1430, 1464, 1473, 1480, 1495, 1517, 1571, 1725, 3029, 3061, 3073, 3085, 3110, 3139, 3143, 3156, 3662, 3676
Zero-point energy: 99.6 kcal/mol
Entropy at 298.15 K (vibrations below 60 cm^-1 counted as 60): 408.7 J/(mol K)
Rotational constants (GHz): 2.258, 1.201, 0.937

19
CC(=O)NC[C@H](F)CO C5H10FNO2
O -0.239 -1.587 0.913
C 0.696 -1.260 0.190
H 2.068 -2.814 0.614
H -1.191 2.474 1.250
H -1.994 1.815 -0.954
H -1.554 -0.297 1.389
C -0.754 0.103 -1.241
H -1.526 -0.596 -0.925
F -0.055 2.347 -1.085
H -0.798 0.201 -2.324
O -1.929 0.594 1.444
H 2.788 -1.509 -0.354
C 2.098 -1.740 0.455
N 0.533 -0.452 -0.881
H 0.045 1.215 1.229
C -0.968 1.467 0.902
H 2.454 -1.277 1.373
H 1.347 -0.141 -1.380
C -1.022 1.455 -0.615